Vibrations, computed (isolated molecules, harmonic)

**CS[C@@H]1CCCC[C@@H]2C[C@@H](CCc3cnncn3)[C@@H](C)C[C@H]21, C18H29N3S**

Harmonic vibrations (cm^-1): 13, 28, 31, 44, 55, 80, 96, 120, 154, 166, 171, 185, 206, 223, 228, 252, 268, 277, 311, 322, 353, 357, 365, 371, 381, 402, 437, 462, 474, 508, 510, 534, 569, 609, 640, 682, 733, 749, 759, 782, 809, 821, 840, 844, 876, 896, 904, 915, 940, 962, 966, 970, 973, 983, 988, 994, 1003, 1010, 1013, 1042, 1047, 1062, 1064, 1079, 1103, 1104, 1117, 1126, 1133, 1145, 1153, 1170, 1181, 1196, 1217, 1225, 1241, 1245, 1256, 1257, 1278, 1293, 1302, 1304, 1316, 1328, 1332, 1342, 1348, 1355, 1358, 1365, 1376, 1379, 1386, 1387, 1388, 1394, 1400, 1403, 1408, 1413, 1423, 1472, 1476, 1479, 1485, 1489, 1493, 1494, 1500, 1501, 1505, 1509, 1510, 1514, 1565, 1601, 2974, 2990, 2993, 3000, 3004, 3017, 3018, 3022, 3024, 3026, 3029, 3032, 3042, 3046, 3050, 3055, 3059, 3066, 3072, 3084, 3086, 3095, 3102, 3107, 3110, 3131, 3140, 3188, 3202
Zero-point energy: 1187 kJ/mol
Entropy at 298.15 K (vibrations below 60 cm^-1 counted as 60): 635.1 J/(mol K)
Rotational constants (GHz): 0.499, 0.129, 0.111

**CS[C@@H]1CCCC[C@@H]2C[C@H](CCc3cnncn3)[C@@H](C)C[C@@H]21, C18H29N3S**

Harmonic vibrations (cm^-1): 16, 26, 32, 49, 84, 84, 108, 134, 142, 169, 170, 184, 195, 206, 228, 244, 261, 279, 303, 323, 329, 361, 366, 378, 386, 401, 438, 453, 482, 500, 532, 579, 602, 616, 682, 687, 698, 745, 762, 795, 805, 809, 827, 838, 853, 877, 899, 919, 930, 945, 955, 967, 973, 975, 985, 988, 996, 1000, 1019, 1040, 1043, 1065, 1076, 1084, 1100, 1108, 1126, 1131, 1144, 1156, 1166, 1177, 1183, 1204, 1220, 1227, 1230, 1255, 1266, 1275, 1282, 1305, 1312, 1317, 1318, 1332, 1336, 1340, 1348, 1355, 1361, 1370, 1370, 1384, 1387, 1392, 1395, 1399, 1404, 1408, 1412, 1418, 1420, 1472, 1474, 1481, 1483, 1488, 1488, 1493, 1494, 1502, 1504, 1507, 1510, 1514, 1575, 1602, 2971, 2975, 2985, 3000, 3005, 3014, 3023, 3024, 3025, 3028, 3030, 3036, 3039, 3044, 3053, 3054, 3058, 3061, 3071, 3074, 3078, 3096, 3098, 3117, 3121, 3124, 3141, 3182, 3201
Zero-point energy: 1188 kJ/mol
Entropy at 298.15 K (vibrations below 60 cm^-1 counted as 60): 630.6 J/(mol K)
Rotational constants (GHz): 0.510, 0.143, 0.129

**CS[C@@H]1CCCC[C@@H]2C[C@H](CCc3cnncn3)[C@H](C)C[C@@H]21, C18H29N3S**

Harmonic vibrations (cm^-1): 17, 28, 34, 49, 59, 78, 104, 132, 143, 150, 167, 185, 207, 220, 239, 252, 261, 290, 314, 322, 340, 362, 364, 366, 384, 417, 445, 460, 486, 514, 524, 554, 584, 618, 652, 680, 732, 742, 757, 785, 804, 830, 835, 855, 865, 874, 905, 927, 928, 933, 965, 973, 974, 979, 989, 990, 1002, 1011, 1016, 1024, 1041, 1063, 1065, 1084, 1094, 1109, 1126, 1132, 1141, 1151, 1161, 1167, 1171, 1199, 1211, 1230, 1237, 1255, 1259, 1271, 1272, 1296, 1300, 1307, 1312, 1333, 1339, 1351, 1353, 1358, 1362, 1365, 1373, 1376, 1380, 1388, 1392, 1395, 1403, 1406, 1412, 1416, 1422, 1476, 1476, 1484, 1486, 1488, 1491, 1493, 1497, 1502, 1505, 1505, 1512, 1516, 1567, 1601, 2988, 2999, 3012, 3012, 3012, 3015, 3017, 3024, 3028, 3030, 3037, 3040, 3044, 3049, 3054, 3056, 3062, 3065, 3071, 3080, 3088, 3093, 3099, 3106, 3117, 3126, 3142, 3185, 3200
Zero-point energy: 1188 kJ/mol
Entropy at 298.15 K (vibrations below 60 cm^-1 counted as 60): 634.0 J/(mol K)
Rotational constants (GHz): 0.392, 0.148, 0.128